Conformers of OB(O)[C@@H]1C[N@@]1C(F)(F)F, calculated (isolated molecules, atoms numbered as in the SMILES, hydrogens last, ±0.4 kJ/mol)

{"conformer": "1", "shape": "H11-O1-B2-O3 -176°; O1-B2-O3-H12 1°; O1-B2-C4-C5 61°; C5-N6-C7-F8 33°; hydrogen bond O1-H···N6 2.28 Å", "delta_e_kj_per_mol": 0.0}
{"conformer": "2", "shape": "H11-O1-B2-O3 -176°; O1-B2-O3-H12 -179°; O1-B2-C4-C5 62°; C5-N6-C7-F8 33°; hydrogen bond O1-H···N6 2.26 Å", "delta_e_kj_per_mol": 10.8}
{"conformer": "3", "shape": "H11-O1-B2-O3 -3°; O1-B2-O3-H12 0°; O1-B2-C4-C5 23°; C5-N6-C7-F8 -87°", "delta_e_kj_per_mol": 24.5}